## Conformers, calculated (gas phase, atoms numbered as in the SMILES, hydrogens last, ±0.004 eV)

### O=[N+]([O-])CCOc1n[nH]c2c1CCCC2

| conformer | shape | relative energy (eV) |
| --- | --- | --- |
| 1 | O1-N2-C4-C5 56°; N2-C4-C5-O6 61°; C4-C5-O6-C7 76°; C5-O6-C7-N8 3° | 0.000 |
| 2 | O1-N2-C4-C5 49°; N2-C4-C5-O6 65°; C4-C5-O6-C7 -179°; C5-O6-C7-N8 -2° | 0.021 |
| 3 | O1-N2-C4-C5 -11°; N2-C4-C5-O6 -172°; C4-C5-O6-C7 -79°; C5-O6-C7-N8 5° | 0.056 |
| 4 | O1-N2-C4-C5 -3°; N2-C4-C5-O6 176°; C4-C5-O6-C7 79°; C5-O6-C7-N8 -4° | 0.058 |
| 5 | O1-N2-C4-C5 89°; N2-C4-C5-O6 180°; C4-C5-O6-C7 179°; C5-O6-C7-N8 0° | 0.083 |

### O=[N+]([O-])CCc1ccccc1/C=N/O

| conformer | shape | relative energy (eV) |
| --- | --- | --- |
| 1 | O1-N2-C4-C5 120°; N2-C4-C5-C6 -61°; C4-C5-C6-C7 98°; C10-C11-C12-N13 -171°; C12-N13-O14-H24 -179° | 0.000 |
| 2 | O1-N2-C4-C5 -80°; N2-C4-C5-C6 -180°; C4-C5-C6-C7 -97°; C10-C11-C12-N13 170°; C12-N13-O14-H24 179° | 0.020 |
| 3 | O1-N2-C4-C5 130°; N2-C4-C5-C6 -62°; C4-C5-C6-C7 101°; C10-C11-C12-N13 -11°; C12-N13-O14-H24 179° | 0.066 |
| 4 | O1-N2-C4-C5 -94°; N2-C4-C5-C6 -177°; C4-C5-C6-C7 -100°; C10-C11-C12-N13 10°; C12-N13-O14-H24 -179° | 0.077 |
| 5 | O1-N2-C4-C5 15°; N2-C4-C5-C6 179°; C4-C5-C6-C7 -100°; C10-C11-C12-N13 15°; C12-N13-O14-H24 -179° | 0.091 |

### O=[N+]([O-])CCc1ccccc1/C=N\O

| conformer | shape | relative energy (eV) |
| --- | --- | --- |
| 1 | O1-N2-C4-C5 80°; N2-C4-C5-C6 175°; C4-C5-C6-C7 68°; C10-C11-C12-N13 -125°; C12-N13-O14-H24 -176° | 0.000 |
| 2 | O1-N2-C4-C5 123°; N2-C4-C5-C6 -59°; C4-C5-C6-C7 102°; C10-C11-C12-N13 117°; C12-N13-O14-H24 -177° | 0.004 |
| 3 | O1-N2-C4-C5 70°; N2-C4-C5-C6 -178°; C4-C5-C6-C7 96°; C10-C11-C12-N13 116°; C12-N13-O14-H24 -178° | 0.050 |

### O=[N+]([O-])CN(C/C=N\O)c1ccncc1C(F)(F)F

| conformer | shape | relative energy (eV) |
| --- | --- | --- |
| 1 | O1-N2-C4-N5 -173°; N2-C4-N5-C6 67°; C4-N5-C6-C7 63°; N5-C6-C7-N8 -96°; C7-N8-O9-H25 -179° | 0.000 |
| 2 | O1-N2-C4-N5 -172°; N2-C4-N5-C6 68°; C4-N5-C6-C7 153°; N5-C6-C7-N8 137°; C7-N8-O9-H25 -179° | 0.011 |
| 3 | O1-N2-C4-N5 -5°; N2-C4-N5-C6 -66°; C4-N5-C6-C7 -158°; N5-C6-C7-N8 -131°; C7-N8-O9-H25 179° | 0.019 |

### O=[N+]([O-])CN/C=C(\OC(F)(F)F)c1nsnc1OC(F)(F)F

| conformer | shape | relative energy (eV) |
| --- | --- | --- |
| 1 | O1-N2-C4-N5 6°; N2-C4-N5-C6 73°; C4-N5-C6-C7 -160°; C6-C7-O8-C9 -97°; C7-O8-C9-F10 -48° | 0.000 |
| 2 | O1-N2-C4-N5 -3°; N2-C4-N5-C6 74°; C4-N5-C6-C7 -165°; C6-C7-O8-C9 97°; C7-O8-C9-F10 170° | 0.003 |
| 3 | O1-N2-C4-N5 178°; N2-C4-N5-C6 -74°; C4-N5-C6-C7 160°; C6-C7-O8-C9 100°; C7-O8-C9-F10 174° | 0.014 |
| 4 | O1-N2-C4-N5 14°; N2-C4-N5-C6 63°; C4-N5-C6-C7 15°; C6-C7-O8-C9 105°; C7-O8-C9-F10 55° | 0.098 |

### O=[N+]([O-])CNc1nc(F)ns1

| conformer | shape | relative energy (eV) |
| --- | --- | --- |
| 1 | O1-N2-C4-N5 10°; N2-C4-N5-C6 74°; C4-N5-C6-N7 15° | 0.000 |
| 2 | O1-N2-C4-N5 13°; N2-C4-N5-C6 74°; C4-N5-C6-N7 -167° | 0.051 |
| 3 | O1-N2-C4-N5 166°; N2-C4-N5-C6 174°; C4-N5-C6-N7 10° | 0.131 |